**Enthalpies of isomers, calculated (gas phase, 298.15 K)**

C10H17F2NOS2 (±0.011 eV):

| isomer | relative enthalpy (eV) |
| --- | --- |
| CSCNC[C@]12C[C@H](C(F)F)O[C@@H]1CCS2 | 0.659 |
| CSCNC[C@]12C[C@@H](C(F)F)O[C@@H]1CCS2 | 0.576 |
| CSCNC[C@]12C[C@@H](C(F)F)O[C@H]1CCS2 | 0.074 |
| CSCNC[C@]12C[C@H](C(F)F)O[C@H]1CCS2 | 0.000 |

C9H15P (±0.009 eV):

| isomer | relative enthalpy (eV) |
| --- | --- |
| C=C[C@H]1C[C@H]1/C=C\P(C)C | 0.040 |
| C=C[C@H]1C[C@@H]1/C=C/P(C)C | 0.023 |
| C=C[C@H]1C[C@@H]1/C=C\P(C)C | 0.021 |
| C=C[C@H]1C[C@H]1/C=C/P(C)C | 0.000 |

C10H17NOS (±0.01 eV):

| isomer | relative enthalpy (eV) |
| --- | --- |
| C=C[C@]1(CN)OCS[C@@H]2CCC[C@@H]21 | 0.143 |
| C=C[C@]1(CN)OCS[C@H]2CCC[C@@H]21 | 0.105 |
| C=C[C@]1(CN)OCS[C@@H]2CCC[C@H]21 | 0.088 |
| C=C[C@]1(CN)OCS[C@H]2CCC[C@H]21 | 0.000 |

C8H14N2O3 (±0.01 eV):

| isomer | relative enthalpy (eV) |
| --- | --- |
| C=C[C@H](OC/C=C\[N+](=O)[O-])N(C)C | 0.089 |
| C=C[C@H](OC/C=C/[N+](=O)[O-])N(C)C | 0.000 |

C9H17N3O3S (±0.011 eV):

| isomer | relative enthalpy (eV) |
| --- | --- |
| NC[C@]12COCS[C@@H]1[C@H]([N+](=O)[O-])CCCN2 | 0.250 |
| NC[C@]12COCS[C@@H]1[C@@H]([N+](=O)[O-])CCCN2 | 0.123 |
| NC[C@]12COCS[C@H]1[C@@H]([N+](=O)[O-])CCCN2 | 0.111 |
| NC[C@]12COCS[C@H]1[C@H]([N+](=O)[O-])CCCN2 | 0.000 |

C13H15ClN4 (±0.03 eV):

| isomer | relative enthalpy (eV) |
| --- | --- |
| NN[C@H](NC1CC1)c1cccc2c(Cl)nccc12 | 2.063 |
| C[C@]1(C#N)Cc2nc3c(nc2[C@H]1Cl)CCCCN3 | 0.000 |

C7H11NO3 (±0.009 eV):

| isomer | relative enthalpy (eV) |
| --- | --- |
| CC(=O)/C(O)=C\C(=O)CCN | 0.397 |
| CC(=O)/C(O)=C/C(=O)CCN | 0.000 |

C3H6BrN (±0.007 eV):

| isomer | relative enthalpy (eV) |
| --- | --- |
| C/C(Br)=C\N | 0.151 |
| C/C(Br)=C/N | 0.000 |